Molecules relaxed and distorted, computed positions (pm). Atoms in the order of the SMILES, hydrogens last

CC(C)/C=C/C=N\c1cccs1:

Relaxed:
Positions:
C1 -252.1 99.6 -30.5
C2 -272.9 -45.4 10.6
C3 -357.3 -54.5 137.9
C4 -145.1 -121.2 29.7
C5 -20.9 -72.2 16.7
C6 94.6 -157.1 42.4
N7 219.9 -134.4 25.7
C8 274.6 -20.5 -30.6
C9 407.5 11.2 -16.2
C10 445.8 128.4 -85.7
C11 342.4 184.1 -155.4
S12 196.9 96.2 -135.0
H13 -195.1 107.5 -123.0
H14 -198.6 154.5 47.1
H15 -348.2 148.4 -45.7
H16 -328.4 -96.2 -69.1
H17 -374.7 -158.0 166.7
H18 -454.0 -6.3 123.4
H19 -306.4 -4.5 220.5
H20 -156.1 -225.6 58.0
H21 -5.9 31.3 -10.3
H22 71.1 -254.6 84.6
H23 473.5 -50.7 42.6
H24 545.8 168.8 -85.8
H25 343.8 271.5 -218.3

343 zJ higher:
Positions:
C1 -250.6 107.0 -37.9
C2 -273.5 -38.0 12.4
C3 -358.1 -54.0 136.3
C4 -143.6 -124.2 25.5
C5 -30.6 -78.8 20.6
C6 94.3 -164.5 41.5
N7 218.0 -135.9 23.9
C8 270.4 -23.5 -28.2
C9 412.7 10.8 -7.7
C10 443.6 125.5 -82.1
C11 341.1 182.2 -154.2
S12 198.9 97.1 -131.5
H13 -187.4 101.4 -115.2
H14 -201.3 164.9 50.7
H15 -347.4 149.3 -46.9
H16 -335.0 -95.8 -61.7
H17 -372.5 -161.9 168.9
H18 -457.1 -1.2 122.0
H19 -305.6 -11.0 213.1
H20 -154.7 -226.2 61.8
H21 -9.9 33.0 -15.9
H22 61.8 -262.3 85.3
H23 469.1 -55.2 43.9
H24 552.9 170.5 -84.7
H25 339.4 270.0 -218.4

O=C(/C=C(\O)OC(F)(F)F)CF:

Relaxed:
Positions:
O1 -147.1 152.9 -41.4
C2 -27.9 160.5 -4.8
C3 54.2 46.9 17.7
C4 -4.5 -74.9 -2.9
O5 -127.0 -91.5 -40.7
O6 69.7 -185.9 17.3
C7 14.9 -310.4 -2.3
F8 -87.2 -332.9 78.3
F9 110.7 -396.7 24.9
F10 -24.2 -328.0 -127.2
C11 27.4 299.2 14.9
F12 159.0 296.7 55.6
H13 156.6 55.0 49.1
H14 -162.9 5.0 -49.4
H15 -32.1 350.6 90.3
H16 20.6 353.4 -79.4

54 zJ higher:
Positions:
O1 -144.7 153.0 -39.7
C2 -29.0 159.8 -7.8
C3 54.8 45.7 17.8
C4 -4.9 -77.0 -3.4
O5 -126.4 -90.7 -41.3
O6 70.3 -189.3 17.3
C7 16.9 -310.8 -0.4
F8 -91.4 -331.9 80.5
F9 112.2 -395.7 26.0
F10 -21.4 -321.6 -125.5
C11 25.2 302.7 14.8
F12 156.3 293.7 52.8
H13 158.5 55.2 49.8
H14 -165.8 6.9 -47.1
H15 -32.4 348.4 89.1
H16 19.7 354.9 -85.0

COC[C@@H]1C(=O)NC(=O)[C@@H]1C1CC1:

Relaxed:
Positions:
C1 89.5 -227.1 189.3
O2 29.5 -107.2 145.6
C3 125.6 -13.1 103.4
C4 52.0 112.6 60.8
C5 -31.7 160.2 178.8
O6 8.8 202.2 284.3
N7 -164.3 143.3 144.7
C8 -184.9 91.9 17.6
O9 -291.6 58.6 -26.7
C10 -49.8 92.4 -53.1
C11 -29.9 -25.2 -144.1
C12 63.9 -10.9 -261.1
C13 -84.5 -18.4 -283.4
H14 155.2 -209.0 274.8
H15 9.6 -294.4 218.8
H16 147.9 -273.0 109.0
H17 184.0 -52.8 19.7
H18 193.7 11.2 185.6
H19 126.0 189.0 37.2
H20 -239.3 157.2 210.4
H21 -51.0 183.0 -114.7
H22 -33.3 -121.6 -95.5
H23 124.0 -96.2 -288.7
H24 112.1 84.8 -275.0
H25 -125.1 -108.9 -325.7
H26 -136.2 72.0 -312.1

1067 zJ higher:
Positions:
C1 101.8 -219.2 188.0
O2 34.2 -114.7 142.0
C3 125.8 -15.9 100.8
C4 59.5 102.2 77.4
C5 -45.5 175.5 174.3
O6 -0.1 200.8 290.0
N7 -171.3 148.1 139.8
C8 -187.4 89.2 14.0
O9 -295.0 51.8 -32.6
C10 -29.9 88.4 -55.3
C11 -35.7 -27.0 -145.3
C12 67.8 -20.6 -252.5
C13 -73.0 -13.3 -288.9
H14 144.4 -210.8 266.7
H15 9.4 -295.1 226.8
H16 160.8 -266.5 98.6
H17 168.5 -64.0 16.1
H18 175.1 10.6 182.2
H19 119.7 187.6 30.2
H20 -236.9 158.4 197.4
H21 -50.6 180.2 -120.6
H22 -26.7 -131.4 -101.4
H23 114.6 -102.4 -281.9
H24 122.6 91.5 -274.6
H25 -133.0 -111.2 -317.4
H26 -147.6 68.3 -317.6

Cc1ccc(N(C(=O)O)c2ccncc2)cc1:

Relaxed:
Positions:
C1 -243.4 377.4 -17.3
C2 -149.2 260.8 -28.0
C3 -50.6 238.9 68.0
C4 35.3 130.0 59.0
C5 22.7 41.2 -46.8
N6 109.2 -73.2 -53.4
C7 207.7 -79.1 -149.0
O8 281.2 -172.5 -170.5
O9 213.8 35.9 -219.5
C10 85.8 -179.6 37.0
C11 -39.1 -190.2 98.4
C12 -60.9 -293.1 188.9
N13 30.4 -384.4 222.6
C14 149.3 -372.3 163.1
C15 182.7 -273.8 71.1
C16 -75.1 61.1 -143.4
C17 -159.9 170.6 -133.9
H18 -254.7 427.5 -113.4
H19 -207.8 450.2 55.2
H20 -342.4 344.3 14.3
H21 -40.4 308.0 150.7
H22 111.6 113.4 133.8
H23 284.7 21.7 -283.1
H24 -118.3 -120.2 76.8
H25 -157.6 -302.4 236.6
H26 223.6 -446.0 190.6
H27 280.8 -271.9 27.1
H28 -84.0 -8.8 -225.5
H29 -235.5 186.1 -209.7

340 zJ higher:
Positions:
C1 -243.4 377.4 -17.3
C2 -149.2 260.8 -28.0
C3 -50.6 238.9 68.0
C4 35.3 130.0 59.0
C5 22.7 41.2 -46.8
N6 109.2 -73.2 -53.4
C7 193.0 -60.5 -144.7
O8 281.2 -172.5 -170.5
O9 213.8 35.9 -219.5
C10 85.8 -179.6 37.0
C11 -39.1 -190.2 98.4
C12 -60.9 -293.1 188.9
N13 30.4 -384.4 222.6
C14 149.3 -372.3 163.1
C15 182.7 -273.8 71.1
C16 -75.1 61.1 -143.4
C17 -159.9 170.6 -133.9
H18 -254.7 427.5 -113.4
H19 -207.8 450.2 55.2
H20 -342.4 344.3 14.3
H21 -40.4 308.0 150.7
H22 111.6 113.4 133.8
H23 284.7 21.7 -283.1
H24 -118.3 -120.2 76.8
H25 -157.6 -302.4 236.6
H26 223.6 -446.0 190.6
H27 280.8 -271.9 27.1
H28 -84.0 -8.8 -225.5
H29 -235.5 186.1 -209.7